Deprotonation enthalpies (calculated, isolated molecules, 298.15 K, ±0.02 eV)

CSCC=CCCN:

ion formed	atom	deprotonation enthalpy (eV)
CSCC=CCC[NH-]	N	16.839

CSCC=CCOC(C)=O:

ion formed	atom	deprotonation enthalpy (eV)
[CH2-]C(=O)OCC=CCSC	C	15.837

CSCC=CCOO:

ion formed	atom	deprotonation enthalpy (eV)
CSCC=CCO[O-]	O	15.729

CSCC=CCS:

ion formed	atom	deprotonation enthalpy (eV)
CSCC=CC[S-]	S	15.069